**Computed electron affinities of radicals (gas phase, 298.15 K, from a machine-learned potential, ±2 kJ/mol)**

radical: anion | electron affinity (kJ/mol)
[NH]c1ccc(C=N)cc1: N=Cc1ccc([NH-])cc1 | 208.4